**Conformers, computed (gas phase, atoms numbered as in the SMILES, hydrogens last, ±0.4 kJ/mol)**

CO[C@@]1(OCC(C)=O)N[C@@H](F)[C@@H](O)[C@H](F)S1:

conformer: shape, relative energy (kJ/mol)
1: C1-O2-C3-O4 59°; O2-C3-O4-C5 61°; C3-O4-C5-C6 99°; O4-C5-C6-C7 167°; C10-C12-O13-H28 37°; hydrogen bond N9-H···O8 2.14 Å; hydrogen bond O13-H···O2 1.93 Å, 0.00
2: C1-O2-C3-O4 -68°; O2-C3-O4-C5 173°; C3-O4-C5-C6 -96°; O4-C5-C6-C7 -169°; C10-C12-O13-H28 177°; O2 on C3 axial; O4 on C3 equatorial; F11 on C10 axial; O13 on C12 equatorial; F15 on C14 equatorial; hydrogen bond N9-H···O8 2.13 Å, 4.44
3: C1-O2-C3-O4 -78°; O2-C3-O4-C5 -54°; C3-O4-C5-C6 99°; O4-C5-C6-C7 -173°; C10-C12-O13-H28 42°; O2 on C3 equatorial; O4 on C3 axial; F11 on C10 equatorial; O13 on C12 axial; F15 on C14 axial, 6.33
4: C1-O2-C3-O4 56°; O2-C3-O4-C5 59°; C3-O4-C5-C6 98°; O4-C5-C6-C7 -174°; C10-C12-O13-H28 54°, 9.39

CO[C@@]1(OC[C@@H](Cl)OC(F)(F)F)C[C@@]1(C(C)=O)C(=O)OCCl:

1: C1-O2-C3-O4 53°; O2-C3-O4-C5 93°; C3-O4-C5-C6 -67°; O4-C5-C6-Cl7 177°; C5-C6-O8-C9 161°, 0.00
2: C1-O2-C3-O4 64°; O2-C3-O4-C5 69°; C3-O4-C5-C6 -170°; O4-C5-C6-Cl7 63°; C5-C6-O8-C9 146°, 2.97
3: C1-O2-C3-O4 -71°; O2-C3-O4-C5 -65°; C3-O4-C5-C6 -150°; O4-C5-C6-Cl7 173°; C5-C6-O8-C9 146°, 4.79
4: C1-O2-C3-O4 -73°; O2-C3-O4-C5 -55°; C3-O4-C5-C6 -174°; O4-C5-C6-Cl7 64°; C5-C6-O8-C9 142°, 15.28
5: C1-O2-C3-O4 66°; O2-C3-O4-C5 67°; C3-O4-C5-C6 148°; O4-C5-C6-Cl7 172°; C5-C6-O8-C9 144°, 15.46

CO[C@@]1(OC[C@H](Cl)OC(F)(F)F)C[C@@]1(C(C)=O)C(=O)OCCl:

1: C1-O2-C3-O4 -77°; O2-C3-O4-C5 -68°; C3-O4-C5-C6 99°; O4-C5-C6-Cl7 -176°; C5-C6-O8-C9 -153°, 0.00
2: C1-O2-C3-O4 68°; O2-C3-O4-C5 79°; C3-O4-C5-C6 -76°; O4-C5-C6-Cl7 -58°; C5-C6-O8-C9 -142°, 0.08
3: C1-O2-C3-O4 -70°; O2-C3-O4-C5 -66°; C3-O4-C5-C6 -146°; O4-C5-C6-Cl7 -65°; C5-C6-O8-C9 -135°, 6.38
4: C1-O2-C3-O4 -70°; O2-C3-O4-C5 -66°; C3-O4-C5-C6 140°; O4-C5-C6-Cl7 59°; C5-C6-O8-C9 -147°, 7.30
5: C1-O2-C3-O4 48°; O2-C3-O4-C5 92°; C3-O4-C5-C6 140°; O4-C5-C6-Cl7 -174°; C5-C6-O8-C9 -145°, 7.39

CO[C@@]1(OC[C@@H](N)S(N)(=O)=O)C[C@@H](Cl)[C@@H](N)C1:

1: C1-O2-C3-O4 62°; O2-C3-O4-C5 53°; C3-O4-C5-C6 178°; O4-C5-C6-N7 -63°; C5-C6-N7-H24 -45°; hydrogen bond N9-H···O4 2.17 Å, 0.00
2: C1-O2-C3-O4 -59°; O2-C3-O4-C5 -58°; C3-O4-C5-C6 -139°; O4-C5-C6-N7 76°; C5-C6-N7-H24 68°, 1.08
3: C1-O2-C3-O4 68°; O2-C3-O4-C5 59°; C3-O4-C5-C6 -106°; O4-C5-C6-N7 -176°; C5-C6-N7-H24 62°, 6.73
4: C1-O2-C3-O4 65°; O2-C3-O4-C5 41°; C3-O4-C5-C6 69°; O4-C5-C6-N7 56°; C5-C6-N7-H24 51°; hydrogen bond N16-H···O2 2.27 Å, 7.95
5: C1-O2-C3-O4 -62°; O2-C3-O4-C5 -60°; C3-O4-C5-C6 -180°; O4-C5-C6-N7 75°; C5-C6-N7-H24 -179°, 11.73

CO[C@@]1(OC[C@@H](N)S(N)(=O)=O)C[C@@H](N)[C@H](Cl)C1:

1: C1-O2-C3-O4 61°; O2-C3-O4-C5 55°; C3-O4-C5-C6 165°; O4-C5-C6-N7 -176°; C5-C6-N7-H24 180°, 0.00
2: C1-O2-C3-O4 60°; O2-C3-O4-C5 54°; C3-O4-C5-C6 -177°; O4-C5-C6-N7 -54°; C5-C6-N7-H24 59°, 2.56
3: C1-O2-C3-O4 -58°; O2-C3-O4-C5 -59°; C3-O4-C5-C6 -178°; O4-C5-C6-N7 74°; C5-C6-N7-H24 -179°, 6.30
4: C1-O2-C3-O4 -60°; O2-C3-O4-C5 -56°; C3-O4-C5-C6 -172°; O4-C5-C6-N7 64°; C5-C6-N7-H24 -65°, 6.43
5: C1-O2-C3-O4 -62°; O2-C3-O4-C5 -66°; C3-O4-C5-C6 88°; O4-C5-C6-N7 60°; C5-C6-N7-H24 178°, 7.14

CO[C@@]1(OC[C@H](N)S(N)(=O)=O)C[C@@H](N)[C@H](Cl)C1:

1: C1-O2-C3-O4 60°; O2-C3-O4-C5 51°; C3-O4-C5-C6 151°; O4-C5-C6-N7 53°; C5-C6-N7-H24 -180°, 0.00
2: C1-O2-C3-O4 -60°; O2-C3-O4-C5 -56°; C3-O4-C5-C6 -179°; O4-C5-C6-N7 62°; C5-C6-N7-H24 45°; hydrogen bond N9-H···O4 2.18 Å, 1.43
3: C1-O2-C3-O4 59°; O2-C3-O4-C5 56°; C3-O4-C5-C6 162°; O4-C5-C6-N7 58°; C5-C6-N7-H24 179°, 2.95
4: C1-O2-C3-O4 59°; O2-C3-O4-C5 55°; C3-O4-C5-C6 142°; O4-C5-C6-N7 -76°; C5-C6-N7-H24 -65°, 9.68
5: C1-O2-C3-O4 56°; O2-C3-O4-C5 56°; C3-O4-C5-C6 -166°; O4-C5-C6-N7 48°; C5-C6-N7-H24 -178°, 9.89